**Conformers, computed (gas phase, atoms numbered as in the SMILES, hydrogens last, ±0.004 eV)**

**C(=N/[C@@H]1C[C@H]2CCCC[C@@H]2N1)/c1c[nH]nn1**

conformer: shape | energy above the lowest (eV)
1: C1-N2-C3-C4 -160°; N2-C1-C12-C13 -23°; C4 on C5 equatorial; N11 on C10 equatorial | 0.000
2: C1-N2-C3-C4 -169°; N2-C1-C12-C13 172°; C4 on C5 equatorial; N11 on C10 equatorial | 0.080
3: C1-N2-C3-C4 -82°; N2-C1-C12-C13 -172°; C4 on C5 equatorial; N11 on C10 equatorial | 0.125
4: C1-N2-C3-C4 -85°; N2-C1-C12-C13 -170°; C4 on C5 equatorial; N11 on C10 equatorial | 0.173
5: C1-N2-C3-C4 -160°; N2-C1-C12-C13 -13°; C4 on C5 equatorial; N11 on C10 equatorial | 0.178

**C(=N/[C@@H]1C[C@H]2CCCC[C@H]2N1)/c1c[nH]nn1**

1: C1-N2-C3-C4 -162°; N2-C1-C12-C13 -18°; C4 on C5 equatorial; N11 on C10 axial | 0.000
2: C1-N2-C3-C4 -159°; N2-C1-C12-C13 -23°; C4 on C5 axial; N11 on C10 equatorial | 0.018
3: C1-N2-C3-C4 -154°; N2-C1-C12-C13 157°; C4 on C5 equatorial; N11 on C10 axial | 0.156
4: C1-N2-C3-C4 -160°; N2-C1-C12-C13 -25° | 0.176

**C(=N/[C@@H]1C[C@@H]2CCN[C@@H]2C1)/c1cccc2ccccc12**

1: C1-N2-C3-C4 -110°; N2-C1-C11-C12 55° | 0.000
2: C1-N2-C3-C4 -119°; N2-C1-C11-C12 110° | 0.014
3: C1-N2-C3-C4 -133°; N2-C1-C11-C12 -63° | 0.022
4: C1-N2-C3-C4 -129°; N2-C1-C11-C12 -70° | 0.026
5: C1-N2-C3-C4 -115°; N2-C1-C11-C12 108° | 0.038